**Computed proton affinities (isolated molecules, 298.15 K, from a machine-learned potential, ±0.02 eV)**

C#CCSc1snc(Br)c1F

ion formed	atom	proton affinity (eV)
C#CCSc1s[nH+]c(Br)c1F	N	8.911
C#CC[SH+]c1snc(Br)c1F	S	7.938

Sc1nnco1

ion formed	atom	proton affinity (eV)
Sc1[nH+]nco1	N	8.921
Sc1n[nH+]co1	N	8.828
[SH2+]c1nnco1	S	7.051

COCOS(=O)(=O)O

ion formed	atom	proton affinity (eV)
C[OH+]COS(=O)(=O)O	O	8.031
COCOS(=O)(=O)[OH2+]	O	7.306
COC[OH+]S(=O)(=O)O	O	7.153

C#Cc1ccc(N(C)C)[nH]1

ion formed	atom	proton affinity (eV)
C#Cc1ccc([NH+](C)C)[nH]1	N	9.451

C[Si](C)(C)C(N)Cc1ccc(F)cc1

ion formed	atom	proton affinity (eV)
C[Si](C)(C)C([NH3+])Cc1ccc(F)cc1	N	9.862

COC(=O)C1CCN(OC(C)=O)CC1

ion formed	atom	proton affinity (eV)
COC(=O)C1CC[NH+](OC(C)=O)CC1	N	9.824
COC(=O)C1CCN(OC(C)=[OH+])CC1	O	9.248
COC(=[OH+])C1CCN(OC(C)=O)CC1	O	8.910

C=C(C)C(Cl)CCS(C)(=O)=O

ion formed	atom	proton affinity (eV)
C=C(C)C(Cl)CCS(C)(=O)=[OH+]	O	8.628

COS(=O)(=O)c1cccc(C(F)(F)F)c1

ion formed	atom	proton affinity (eV)
COS(=O)(=[OH+])c1cccc(C(F)(F)F)c1	O	8.195
C[OH+]S(=O)(=O)c1cccc(C(F)(F)F)c1	O	7.670

CS(=O)(=O)CNC(=O)OCC(=O)O

ion formed	atom	proton affinity (eV)
CS(=O)(=O)CNC(=[OH+])OCC(=O)O	O	8.882
CS(=O)(=[OH+])CNC(=O)OCC(=O)O	O	8.870
CS(=O)(=O)CNC(=O)OCC(O)=[OH+]	O	8.865

NC(=O)C1CCCC1C1CC1

ion formed	atom	proton affinity (eV)
NC(=[OH+])C1CCCC1C1CC1	O	9.343

CNS(=O)(=O)CC=O

ion formed	atom	proton affinity (eV)
CNS(=O)(=[OH+])CC=O	O	8.389
CNS(=O)(=O)CC=[OH+]	O	8.326